# Computed enthalpies of homolysis (gas phase, 298.15 K, ±0.02 eV)

## Nc1ccc(C(O)COC(F)(F)F)cc1

bond	radicals formed	enthalpy of homolysis (eV)
C-N	amino radical ([NH2]) + OC(COC(F)(F)F)c1cc[c]cc1	4.536
C-C	Nc1cc[c]cc1 + O[CH]COC(F)(F)F	4.396
C-O	Nc1ccc([CH]COC(F)(F)F)cc1 + hydroxyl radical ([OH])	3.675
C-C	Nc1ccc([CH]O)cc1 + [CH2]OC(F)(F)F	3.360
C-O	[CH2]C(O)c1ccc(N)cc1 + [O]C(F)(F)F	4.379
C-O	Nc1ccc(C(O)C[O])cc1 + F[C](F)F	4.533
C-F	Nc1ccc(C(O)CO[C](F)F)cc1 + fluorine atom ([F])	5.559
N-H	[NH]c1ccc(C(O)COC(F)(F)F)cc1 + hydrogen atom ([H])	3.956
C-H	Nc1[c]cc(C(O)COC(F)(F)F)cc1 + hydrogen atom ([H])	4.920
C-H	Nc1c[c]c(C(O)COC(F)(F)F)cc1 + hydrogen atom ([H])	4.876
C-H	Nc1ccc([C](O)COC(F)(F)F)cc1 + hydrogen atom ([H])	3.748
O-H	Nc1ccc(C([O])COC(F)(F)F)cc1 + hydrogen atom ([H])	4.697
C-H	Nc1ccc(C(O)[CH]OC(F)(F)F)cc1 + hydrogen atom ([H])	4.380

## Nc1ccc(C(O)Cc2cccs2)cc1

bond	radicals formed	enthalpy of homolysis (eV)
C-N	amino radical ([NH2]) + OC(Cc1cccs1)c1cc[c]cc1	4.521
C-C	Nc1cc[c]cc1 + O[CH]Cc1cccs1	4.367
C-O	Nc1ccc([CH]Cc2cccs2)cc1 + hydroxyl radical ([OH])	3.671
C-C	Nc1ccc([CH]O)cc1 + [CH2]c1cccs1	2.696
C-C	[CH2]C(O)c1ccc(N)cc1 + [c]1cccs1	4.791
N-H	[NH]c1ccc(C(O)Cc2cccs2)cc1 + hydrogen atom ([H])	3.926
C-H	Nc1[c]cc(C(O)Cc2cccs2)cc1 + hydrogen atom ([H])	4.901
C-H	Nc1c[c]c(C(O)Cc2cccs2)cc1 + hydrogen atom ([H])	4.901
C-H	Nc1ccc([C](O)Cc2cccs2)cc1 + hydrogen atom ([H])	3.697
O-H	Nc1ccc(C([O])Cc2cccs2)cc1 + hydrogen atom ([H])	4.616
C-H	Nc1ccc(C(O)[CH]c2cccs2)cc1 + hydrogen atom ([H])	3.842
C-H	Nc1ccc(C(O)Cc2[c]ccs2)cc1 + hydrogen atom ([H])	5.002
C-H	Nc1ccc(C(O)Cc2c[c]cs2)cc1 + hydrogen atom ([H])	4.995
C-H	Nc1ccc(C(O)Cc2cc[c]s2)cc1 + hydrogen atom ([H])	5.094

## O=C(O)C(O)CS

bond	radicals formed	enthalpy of homolysis (eV)
C-O	O=[C]C(O)CS + hydroxyl radical ([OH])	4.783
C-C	O=[C]O + O[CH]CS	3.768
C-O	O=C(O)[CH]CS + hydroxyl radical ([OH])	3.888
C-C	O=C(O)[CH]O + [CH2]S	3.003
C-S	[CH2]C(O)C(=O)O + sulfanyl radical ([SH])	3.288
O-H	[O]C(=O)C(O)CS + hydrogen atom ([H])	4.811
C-H	O=C(O)[C](O)CS + hydrogen atom ([H])	3.576
O-H	[O]C(CS)C(=O)O + hydrogen atom ([H])	4.744
C-H	O=C(O)C(O)[CH]S + hydrogen atom ([H])	4.176
S-H	O=C(O)C(O)C[S] + hydrogen atom ([H])	3.795

## O=C(O)C(O)Cc1ccco1

bond	radicals formed	enthalpy of homolysis (eV)
C-O	O=[C]C(O)Cc1ccco1 + hydroxyl radical ([OH])	4.788
C-C	O=[C]O + O[CH]Cc1ccco1	3.853
C-O	O=C(O)[CH]Cc1ccco1 + hydroxyl radical ([OH])	3.929
C-C	O=C(O)[CH]O + [CH2]c1ccco1	2.617
C-C	[CH2]C(O)C(=O)O + [c]1ccco1	4.915
O-H	[O]C(=O)C(O)Cc1ccco1 + hydrogen atom ([H])	4.826
C-H	O=C(O)[C](O)Cc1ccco1 + hydrogen atom ([H])	3.635
O-H	[O]C(Cc1ccco1)C(=O)O + hydrogen atom ([H])	4.715
C-H	O=C(O)C(O)[CH]c1ccco1 + hydrogen atom ([H])	3.803
C-H	O=C(O)C(O)Cc1[c]cco1 + hydrogen atom ([H])	5.216
C-H	O=C(O)C(O)Cc1c[c]co1 + hydrogen atom ([H])	5.200
C-H	O=C(O)C(O)Cc1cc[c]o1 + hydrogen atom ([H])	5.198

## O=C(O)CC(O)CS

bond	radicals formed	enthalpy of homolysis (eV)
C-O	O=[C]CC(O)CS + hydroxyl radical ([OH])	4.762
C-C	O=[C]O + [CH2]C(O)CS	4.067
C-C	[CH2]C(=O)O + O[CH]CS	3.580
C-O	O=C(O)C[CH]CS + hydroxyl radical ([OH])	4.187
C-C	O=C(O)C[CH]O + [CH2]S	3.483
C-S	[CH2]C(O)CC(=O)O + sulfanyl radical ([SH])	3.270
O-H	[O]C(=O)CC(O)CS + hydrogen atom ([H])	4.794
C-H	O=C(O)[CH]C(O)CS + hydrogen atom ([H])	4.130
C-H	O=C(O)C[C](O)CS + hydrogen atom ([H])	4.060
O-H	[O]C(CS)CC(=O)O + hydrogen atom ([H])	4.690
C-H	O=C(O)CC(O)[CH]S + hydrogen atom ([H])	4.136
S-H	O=C(O)CC(O)C[S] + hydrogen atom ([H])	3.747

## O=C(O)CC(O)O

bond	radicals formed	enthalpy of homolysis (eV)
C-O	O=[C]CC(O)O + hydroxyl radical ([OH])	4.804
C-C	O=[C]O + [CH2]C(O)O	4.140
C-C	[CH2]C(=O)O + O[CH]O	3.861
C-O	O=C(O)C[CH]O + hydroxyl radical ([OH])	4.305
O-H	[O]C(=O)CC(O)O + hydrogen atom ([H])	4.843
C-H	O=C(O)[CH]C(O)O + hydrogen atom ([H])	4.270
C-H	O=C(O)C[C](O)O + hydrogen atom ([H])	4.096
O-H	[O]C(O)CC(=O)O + hydrogen atom ([H])	4.711